## Heats of reaction, calculated (gas phase, 298.15 K, ±0.019 to 0.05 eV)

| reaction | type | ΔH (eV) |
| --- | --- | --- |
| O=C(NCCO)OC[N+](=O)[O-] + 3 hydrogen ([H][H]) ⇌ NCOC(=O)NCCO + 2 water (O) | reduction of the nitro group with hydrogen | -4.745 |
| O=C(NCCO)OC[N+](=O)[O-] + methane (C) ⇌ CCNC(=O)OC[N+](=O)[O-] + methanol (CO) | exchange of groups with methane | 0.286 |
| CSC(O)S + hydrogen peroxide (OO) ⇌ CS(=O)C(O)S + water (O) | oxidation of the sulfur atom with hydrogen peroxide | -2.326 |
| CSC(O)S + chlorine (ClCl) ⇌ OC(S)SCCl + hydrogen chloride (Cl) | chlorination of a saturated carbon | -1.170 |
| NC(C(=O)NCF)C1CC1 + hydrogen ([H][H]) ⇌ CCCC(N)C(=O)NCF | opening of the three-membered ring with hydrogen | -1.530 |
| NC(C(=O)NCF)C1CC1 + water (O) ⇌ NC(C(=O)O)C1CC1 + NCF | hydrolysis of the C(=O)-N bond | 0.166 |
| FC(F)C#CCC1CO1 + chlorine (ClCl) ⇌ FC(F)C#CC(Cl)C1CO1 + hydrogen chloride (Cl) | chlorination of a saturated carbon | -1.073 |
| FC(F)C#CCC1CO1 + methane (C) ⇌ CC#CC(F)F + methyloxirane (CC1CO1) | exchange of groups with methane | 0.034 |
| CC1CN(P(C)C)CN1 + chlorine (ClCl) ⇌ CC1CN(P(C)C)C(Cl)N1 + hydrogen chloride (Cl) | chlorination of a saturated carbon | -1.725 |
| CC1CN(P(C)C)CN1 + chlorine (ClCl) ⇌ CC1CN(P(C)CCl)CN1 + hydrogen chloride (Cl) | chlorination of a saturated carbon | -1.239 |
| CC(=O)N1CCN([N+](=O)[O-])CC1 + chlorine (ClCl) ⇌ CC(=O)N1CCN([N+](=O)[O-])C(Cl)C1 + hydrogen chloride (Cl) | chlorination of a saturated carbon | -1.325 |
| CC(=O)N1CCN([N+](=O)[O-])CC1 + methane (C) ⇌ ethane (CC) + O=CN1CCN([N+](=O)[O-])CC1 | exchange of groups with methane | 0.301 |
| C=CC(C)Cl + methane (C) ⇌ propene (C=CC) + chloroethane (CCCl) | exchange of groups with methane | 0.186 |
| C=CC(C)Cl + hydrogen chloride (Cl) ⇌ CC(Cl)CCCl | addition of hydrogen chloride to the C=C bond | -0.708 |
| O=CC1CCC(C2CO2)C1=O + hydroxylamine (NO) ⇌ O=CC1CCC(C2CO2)C1=NO + water (O) | oxime formation | -0.448 |
| O=CC1CCC(C2CO2)C1=O + hydrogen ([H][H]) ⇌ O=C1C(CO)CCC1C1CO1 | hydrogenation of the C=O bond | -0.822 |
| COc1nc(Cl)c[nH]1 + nitric acid (O[N+](=O)[O-]) ⇌ COc1nc(Cl)c([N+](=O)[O-])[nH]1 + water (O) | nitration of the aromatic ring with nitric acid | -1.162 |
| COc1nc(Cl)c[nH]1 + chlorine (ClCl) ⇌ ClCOc1nc(Cl)c[nH]1 + hydrogen chloride (Cl) | chlorination of a saturated carbon | -1.233 |
| CC(=O)NCCCCBr + methane (C) ⇌ CCCBr + CCNC(C)=O | exchange of groups with methane | 0.181 |
| CC(=O)NCCCCBr ⇌ C=CCCNC(C)=O + hydrogen bromide (Br) | loss of hydrogen bromide | 0.774 |
| C=CN(C)CC(N)=O + water (O) ⇌ C=CN(C)CC(=O)O + ammonia (N) | hydrolysis of the C(=O)-N bond | 0.138 |
| C=CN(C)CC(N)=O + methane (C) ⇌ C=CN(C)CC + formamide (NC=O) | exchange of groups with methane | 0.401 |
| Sc1ccc2cccc(Cc3ccccc3)c2c1 + chlorine (ClCl) ⇌ Sc1cc2c(Cc3ccccc3)cccc2cc1Cl + hydrogen chloride (Cl) | chlorination of the aromatic ring | -1.248 |
| Sc1ccc2cccc(Cc3ccccc3)c2c1 + nitric acid (O[N+](=O)[O-]) ⇌ O=[N+]([O-])c1cc2cccc(Cc3ccccc3)c2cc1S + water (O) | nitration of the aromatic ring with nitric acid | -1.166 |